Electron affinities of radicals (computed, isolated molecules, 298.15 K, machine-learned potential, ±1.9 kJ/mol):

radical	anion	electron affinity (kJ/mol)
[NH]Cc1cscn1	[NH-]Cc1cscn1	90.3
O=S1(=O)[CH]CC=C1Br	O=S1(=O)[CH-]CC=C1Br	206.1
O=C[CH]CF	O=C[CH-]CF	221.7
CC(=O)CC(C)(C)C[O]	CC(=O)CC(C)(C)C[O-]	227.8
CC(=O)[CH]C(C)(C)CO	CC(=O)[CH-]C(C)(C)CO	230.6
[CH2]C(=O)CC(C)(C)CO	[CH2-]C(=O)CC(C)(C)CO	238.3
[O]CC(=C=O)C=O	O=C=C(C=O)C[O-]	262.3
Cc1nn[nH]c1C[O]	Cc1nn[nH]c1C[O-]	270.3
[NH]C(=O)C=CCCN	[NH-]C(=O)C=CCCN	287.2
[O]C(CF)C(O)F	[O-]C(CF)C(O)F	314.1
[O]C(F)C(O)CF	[O-]C(F)C(O)CF	325.2
CC1=C(CO)[N]N=N1	Cc1nn[n-]c1CO	330.7
[S]c1nnns1	[S-]c1nnns1	350.1